Conformers of CC(=O)CCC[C@@H]([SiH3])Br, calculated (gas phase, atoms numbered as in the SMILES, hydrogens last, ±0.004 eV)

{"conformer": "1", "shape": "C1-C2-C4-C5 -175°; C2-C4-C5-C6 70°; C4-C5-C6-C7 -179°; C5-C6-C7-Si8 176°", "delta_e_ev": 0.000}
{"conformer": "2", "shape": "C1-C2-C4-C5 172°; C2-C4-C5-C6 -63°; C4-C5-C6-C7 -49°; C5-C6-C7-Si8 -175°", "delta_e_ev": 0.009}
{"conformer": "3", "shape": "C1-C2-C4-C5 -80°; C2-C4-C5-C6 -55°; C4-C5-C6-C7 -53°; C5-C6-C7-Si8 -177°", "delta_e_ev": 0.014}
{"conformer": "4", "shape": "C1-C2-C4-C5 175°; C2-C4-C5-C6 -72°; C4-C5-C6-C7 179°; C5-C6-C7-Si8 -56°", "delta_e_ev": 0.023}
{"conformer": "5", "shape": "C1-C2-C4-C5 171°; C2-C4-C5-C6 -73°; C4-C5-C6-C7 173°; C5-C6-C7-Si8 66°", "delta_e_ev": 0.041}